Computed electron affinities of radicals (isolated molecules, 298.15 K, machine-learned potential, ±0.03 eV)

radical	anion	electron affinity (eV)
[CH2]S(=O)(=O)N1CCC(F)CC1	[CH2-]S(=O)(=O)N1CCC(F)CC1	2.364
[CH2]S(=O)(=O)c1cccc(S(=O)(=O)NCC(N)=O)c1	[CH2-]S(=O)(=O)c1cccc(S(=O)(=O)NCC(N)=O)c1	3.121
CS(=O)(=O)c1cccc(S(=O)(=O)[N]CC(N)=O)c1	CS(=O)(=O)c1cccc(S(=O)(=O)[N-]CC(N)=O)c1	3.937
CS(=O)(=O)c1cccc(S(=O)(=O)N[CH]C(N)=O)c1	CS(=O)(=O)c1cccc(S(=O)(=O)N[CH-]C(N)=O)c1	2.538
CS(=O)(=O)c1cccc(S(=O)(=O)NCC([NH])=O)c1	CS(=O)(=O)c1cccc(S(=O)(=O)NCC([NH-])=O)c1	3.978
[CH2]C(=O)NCNC(=O)OCCl	[CH2-]C(=O)NCNC(=O)OCCl	1.969
CC(=O)[N]CNC(=O)OCCl	CC(=O)[N-]CNC(=O)OCCl	3.334
CC(=O)NC[N]C(=O)OCCl	CC(=O)NC[N-]C(=O)OCCl	3.507
[O]C(=O)CCc1cccc(CCO)c1	O=C([O-])CCc1cccc(CCO)c1	3.652
O=C(O)[CH]Cc1cccc(CCO)c1	O=C(O)[CH-]Cc1cccc(CCO)c1	2.264
[O]CCc1cccc(CCC(=O)O)c1	O=C(O)CCc1cccc(CC[O-])c1	2.232
CC(C)(C)C1=CC=C(C(F)(F)F)[N]1	CC(C)(C)c1ccc(C(F)(F)F)[n-]1	2.821